# Deprotonation enthalpies of CC(=O)CCN=O, calculated (isolated molecules, 298.15 K, ±1.8 kJ/mol)

ion formed: atom; deprotonation enthalpy (kJ/mol)
- CC(=O)[CH-]CN=O: C; 1483
- [CH2-]C(=O)CCN=O: C; 1511